Reaction thermochemistry, calculated (isolated molecules, 298.15 K, machine-learned potential, ±0.02 eV):

reaction,type,reaction enthalpy (eV),ΔG (eV)
Fc1cnc[nH]1 + O[N+](=O)[O-] = O=[N+]([O-])c1nc[nH]c1F + O,nitration of the aromatic ring with nitric acid,-1.073,-1.020
Fc1cnc[nH]1 + ClCl = Fc1cnc(Cl)[nH]1 + Cl,chlorination of the aromatic ring,-1.165,-1.147
Fc1cnc[nH]1 + ClCl = Fc1[nH]cnc1Cl + Cl,chlorination of the aromatic ring,-1.123,-1.105
Fc1cnc[nH]1 + O[N+](=O)[O-] = O=[N+]([O-])c1ncc(F)[nH]1 + O,nitration of the aromatic ring with nitric acid,-1.127,-1.066
N#CCc1cnc[nH]1 + O = NC(=O)Cc1cnc[nH]1,addition of water to the C≡N bond,-0.924,-0.428
N#CCc1cnc[nH]1 + ClCl = N#CC(Cl)c1cnc[nH]1 + Cl,chlorination of a saturated carbon,-0.995,-0.975
N#CCc1cnc[nH]1 + C = C#N + CCc1cnc[nH]1,exchange of groups with methane,0.333,0.311
N#CCc1cnc[nH]1 + ClCl = N#CCc1cnc(Cl)[nH]1 + Cl,chlorination of the aromatic ring,-1.165,-1.145
N#CCc1cnc[nH]1 + C = CC#N + Cc1cnc[nH]1,exchange of groups with methane,-0.033,-0.086
N#CCc1cnc[nH]1 + ClCl = N#CCc1[nH]cnc1Cl + Cl,chlorination of the aromatic ring,-1.234,-1.210
N#CCc1cnc[nH]1 + O[N+](=O)[O-] = N#CCc1cnc([N+](=O)[O-])[nH]1 + O,nitration of the aromatic ring with nitric acid,-1.087,-1.025
N#CCc1cnc[nH]1 + O[N+](=O)[O-] = N#CCc1[nH]cnc1[N+](=O)[O-] + O,nitration of the aromatic ring with nitric acid,-1.278,-1.202
N#Cc1cnc[nH]1 + C = C#N + Cc1cnc[nH]1,exchange of groups with methane,0.299,0.270
N#Cc1cnc[nH]1 + O[N+](=O)[O-] = N#Cc1cnc([N+](=O)[O-])[nH]1 + O,nitration of the aromatic ring with nitric acid,-0.995,-0.939
N#Cc1cnc[nH]1 + ClCl = N#Cc1cnc(Cl)[nH]1 + Cl,chlorination of the aromatic ring,-1.139,-1.121
N#Cc1cnc[nH]1 + ClCl = N#Cc1[nH]cnc1Cl + Cl,chlorination of the aromatic ring,-1.145,-1.126
N#Cc1cnc[nH]1 + O[N+](=O)[O-] = N#Cc1[nH]cnc1[N+](=O)[O-] + O,nitration of the aromatic ring with nitric acid,-0.980,-0.925
O=Cc1cnc[nH]1 + NO = ON=Cc1cnc[nH]1 + O,oxime formation,-0.564,-0.493
O=Cc1cnc[nH]1 + CO = COC(O)c1cnc[nH]1,addition of methanol to the carbonyl group,-0.283,0.251
O=Cc1cnc[nH]1 + [H][H] = OCc1cnc[nH]1,hydrogenation of the C=O bond,-0.538,-0.184
O=Cc1cnc[nH]1 + ClCl = O=Cc1[nH]cnc1Cl + Cl,chlorination of the aromatic ring,-1.194,-1.174
O=Cc1cnc[nH]1 + O[N+](=O)[O-] = O=Cc1[nH]cnc1[N+](=O)[O-] + O,nitration of the aromatic ring with nitric acid,-1.093,-1.035
O=Cc1cnc[nH]1 + ClCl = O=Cc1cnc(Cl)[nH]1 + Cl,chlorination of the aromatic ring,-1.162,-1.143
O=Cc1cnc[nH]1 + C#N = N#CC(O)c1cnc[nH]1,addition of hydrogen cyanide to the carbonyl group,-0.248,0.209
O=[N+]([O-])c1cnc[nH]1 + O[N+](=O)[O-] = O=[N+]([O-])c1nc[nH]c1[N+](=O)[O-] + O,nitration of the aromatic ring with nitric acid,-0.767,-0.717
O=[N+]([O-])c1cnc[nH]1 + 3 [H][H] = Nc1cnc[nH]1 + 2 O,reduction of the nitro group with hydrogen,-4.719,-4.618
O=[N+]([O-])c1cnc[nH]1 + O[N+](=O)[O-] = O=[N+]([O-])c1cnc([N+](=O)[O-])[nH]1 + O,nitration of the aromatic ring with nitric acid,-0.960,-0.906
O=[N+]([O-])c1cnc[nH]1 + ClCl = O=[N+]([O-])c1cnc(Cl)[nH]1 + Cl,chlorination of the aromatic ring,-1.135,-1.116
O=[N+]([O-])c1cnc[nH]1 + ClCl = O=[N+]([O-])c1[nH]cnc1Cl + Cl,chlorination of the aromatic ring,-1.084,-1.063